Bond lengths and angles of COCc1cccc([N+](=O)[O-])c1, computed (isolated molecules, atoms numbered as in the SMILES, hydrogens last)

bond,length (Å)
C1-O2,1.413
O2-C3,1.410
C3-C4,1.510
C4:C5,1.396
C5:C6,1.389
C6:C7,1.391
C7:C8,1.384
C8-N9,1.470
N9=O10,1.222
N9-O11,1.222
C8:C12,1.388
C12:C4,1.389

angle,value (degrees)
C1-O2-C3,112.0
O2-C3-C4,112.8
C3-C4-C5,119.9
C3-C4-C12,120.8
C5-C4-C12,119.3
C4-C5-C6,120.8
C5-C6-C7,120.3
C6-C7-C8,118.0
C7-C8-N9,118.8
C7-C8-C12,122.6
N9-C8-C12,118.6
C8-N9-O10,117.6
C8-N9-O11,117.6
O10-N9-O11,124.8